Computed geometry and vibrations of CSc1c(C(=O)CP(C)C)ccc2c1[C@@H](Br)[C@@H](NN)[C@H]1CCC[C@@H]21, C18H26BrN2OPS (gas phase, Å, at the energy minimum)

50
CSc1c(C(=O)CP(C)C)ccc2c1[C@@H](Br)[C@@H](NN)[C@H]1CCC[C@@H]21 C18H26BrN2OPS
C 2.133 1.204 -0.022
H 0.425 -3.387 -0.496
H -2.132 3.865 -1.353
H -1.029 -4.256 2.501
C -1.433 0.763 -1.161
H 2.936 1.918 -0.151
C -0.060 -4.680 2.760
C -0.591 -3.081 -0.732
C 1.317 -0.868 0.884
C -0.310 4.969 -1.182
H 2.333 -5.365 4.567
C -1.263 1.542 -2.463
Br -2.745 1.601 0.069
C 0.392 3.931 -0.316
H -1.915 -0.186 -1.371
P 0.730 -3.642 4.051
H 2.833 -4.502 3.092
C 2.407 -4.390 4.086
C 0.078 -0.636 0.290
C 1.046 -2.066 3.129
H -0.224 -5.672 3.181
O 2.224 -3.015 1.254
N -3.215 0.556 -3.370
C 0.889 1.472 -0.596
H -0.678 0.851 -3.079
H 1.787 -1.506 3.712
H 3.065 -3.771 4.696
H -3.873 0.413 -2.609
H -0.641 -2.668 -1.737
H -3.058 2.441 -2.667
H -3.748 0.646 -4.223
H -0.808 5.744 -0.603
H -0.031 3.011 -3.330
N -2.495 1.781 -3.192
C -0.140 0.536 -0.456
C 1.566 -2.102 1.709
H 0.553 -4.768 1.864
H -0.292 3.575 0.457
C -1.282 4.112 -1.989
C -0.471 2.846 -2.346
H -1.257 -3.938 -0.659
S -1.189 -1.868 0.472
H 0.137 -1.464 3.155
H -1.662 4.608 -2.880
C 0.685 2.783 -1.304
C 2.353 0.046 0.707
H 3.323 -0.152 1.143
H 1.619 3.022 -1.818
H 1.297 4.291 0.172
H 0.412 5.454 -1.844

Harmonic vibrations (cm^-1): 21, 24, 39, 48, 55, 77, 87, 94, 100, 116, 123, 130, 145, 150, 176, 179, 191, 195, 201, 204, 214, 251, 251, 260, 275, 299, 312, 331, 357, 377, 390, 423, 432, 457, 485, 525, 543, 557, 595, 627, 640, 672, 679, 696, 718, 727, 733, 761, 772, 786, 797, 807, 824, 838, 847, 878, 883, 914, 920, 931, 935, 941, 963, 974, 976, 983, 986, 1000, 1002, 1038, 1047, 1063, 1082, 1128, 1153, 1164, 1170, 1186, 1198, 1209, 1221, 1229, 1243, 1251, 1255, 1279, 1306, 1310, 1312, 1320, 1321, 1325, 1327, 1331, 1332, 1347, 1353, 1359, 1362, 1384, 1391, 1418, 1437, 1461, 1472, 1474, 1479, 1488, 1492, 1493, 1498, 1506, 1515, 1520, 1602, 1632, 1674, 1743, 3014, 3018, 3033, 3034, 3035, 3036, 3044, 3045, 3061, 3067, 3091, 3100, 3105, 3116, 3120, 3123, 3132, 3138, 3142, 3145, 3149, 3169, 3188, 3454, 3489, 3579
Zero-point energy: 260.8 kcal/mol
Entropy at 298.15 K (vibrations below 60 cm^-1 counted as 60): 725.4 J/(mol K)
Rotational constants (GHz): 0.340, 0.101, 0.092